Computed positions (Å), displacements from the relaxed shape (Å), forces (kJ/mol/Å, ±0.9) and work on the way back, half of force times distance (kJ/mol), a distorted molecule. Atoms in the order of the SMILES, hydrogens last

**O=CC[C@@H](CCO)C(=O)O**

atom,x (Å),y (Å),z (Å),dx (Å),dy (Å),dz (Å),Fx (kJ/mol/Å),Fy (kJ/mol/Å),Fz (kJ/mol/Å),work (kJ/mol)
O1,1.653,-0.878,-1.814,0.004,0.036,0.036,-296.2,-17.3,-492.6,9.8
C2,2.257,-0.804,-0.844,-0.029,0.042,-0.021,396.7,-83.8,481.0,12.6
C3,1.765,-0.213,0.445,-0.029,-0.012,0.008,159.5,124.4,1.4,3.1
C4,0.381,0.321,0.359,-0.006,-0.032,0.045,-20.3,205.6,-230.9,8.4
C5,-0.659,-0.778,0.148,0.011,-0.013,-0.024,-8.4,-1.1,96.8,1.2
C6,-1.643,-0.529,-0.951,0.006,-0.016,0.000,-38.8,35.2,6.0,0.4
O7,-2.354,0.697,-0.654,0.004,0.002,-0.005,80.7,-89.0,103.8,0.2
C8,0.099,1.301,1.467,0.009,0.024,-0.021,-77.7,-78.9,174.0,3.1
O9,0.882,1.474,2.368,0.011,-0.018,-0.007,-21.1,50.6,-34.3,0.5
O10,-1.158,1.831,1.517,-0.041,-0.024,0.039,128.8,-12.6,-24.2,3.0
H11,3.326,-1.272,-0.774,0.023,-0.003,0.001,-110.3,68.6,-2.1,1.4
H12,1.879,-0.926,1.240,0.013,0.005,-0.009,7.7,-49.9,40.5,0.3
H13,2.513,0.599,0.700,0.010,0.013,-0.010,-79.4,-72.4,-14.7,0.8
H14,0.357,1.039,-0.546,0.014,0.068,0.042,1.3,-116.3,75.1,2.4
H15,-1.181,-0.873,1.105,0.036,0.022,-0.003,-20.5,-27.6,-15.0,0.7
H16,-0.149,-1.727,-0.036,0.021,-0.017,0.003,-10.6,12.2,-6.4,0.2
H17,-1.126,-0.421,-1.887,-0.023,-0.015,0.002,32.0,9.2,-45.9,0.5
H18,-2.327,-1.373,-1.041,0.027,-0.033,-0.003,-19.6,9.1,10.6,0.4
H19,-2.818,0.989,-1.410,0.011,-0.009,0.016,-61.6,36.1,-106.6,1.4
H20,-1.603,1.579,0.695,0.023,0.014,-0.003,-42.3,-2.4,-16.6,0.5

Sum of the work: 50.5 kJ/mol. Energy above the relaxed shape: 49.9 kJ/mol